# Computed conformers (gas phase, atoms numbered as in the SMILES, hydrogens last, ±0.1 kcal/mol)

## CS(=O)(=O)[C@H](O)C(=O)OCCO

| conformer | shape | ΔE (kcal/mol) |
| --- | --- | --- |
| 1 | C1-S2-C5-O6 -56°; S2-C5-O6-H17 -92°; S2-C5-C7-O8 102°; C5-C7-O9-C10 162°; C7-O9-C10-C11 -87°; hydrogen bond O6-H···O8 2.13 Å; hydrogen bond O12-H···O3 2.07 Å | 0.00 |
| 2 | C1-S2-C5-O6 -166°; S2-C5-O6-H17 -82°; S2-C5-C7-O8 -77°; C5-C7-O9-C10 -166°; C7-O9-C10-C11 76°; hydrogen bond O12-H···O3 2.04 Å | 2.85 |
| 3 | C1-S2-C5-O6 -41°; S2-C5-O6-H17 -104°; S2-C5-C7-O8 112°; C5-C7-O9-C10 171°; C7-O9-C10-C11 -83°; hydrogen bond O6-H···O8 2.03 Å | 4.12 |
| 4 | C1-S2-C5-O6 -44°; S2-C5-O6-H17 -102°; S2-C5-C7-O8 111°; C5-C7-O9-C10 176°; C7-O9-C10-C11 80°; hydrogen bond O6-H···O8 2.04 Å | 4.73 |
| 5 | C1-S2-C5-O6 44°; S2-C5-O6-H17 -101°; S2-C5-C7-O8 93°; C5-C7-O9-C10 174°; C7-O9-C10-C11 92°; hydrogen bond O6-H···O8 2.14 Å; hydrogen bond O12-H···O8 2.29 Å | 4.75 |

## CS(=O)(=O)[C@H](O)C(=O)OCS

| conformer | shape | ΔE (kcal/mol) |
| --- | --- | --- |
| 1 | C1-S2-C5-O6 -46°; S2-C5-O6-H16 -100°; S2-C5-C7-O8 109°; C5-C7-O9-C10 177°; C7-O9-C10-S11 78°; hydrogen bond O6-H···O8 2.07 Å | 0.00 |
| 2 | C1-S2-C5-O6 -48°; S2-C5-O6-H16 -98°; S2-C5-C7-O8 107°; C5-C7-O9-C10 176°; C7-O9-C10-S11 -77°; hydrogen bond O6-H···O8 2.08 Å | 0.69 |
| 3 | C1-S2-C5-O6 54°; S2-C5-O6-H16 -105°; S2-C5-C7-O8 100°; C5-C7-O9-C10 168°; C7-O9-C10-S11 -73°; hydrogen bond O6-H···O8 2.09 Å | 1.45 |
| 4 | C1-S2-C5-O6 -43°; S2-C5-O6-H16 -102°; S2-C5-C7-O8 111°; C5-C7-O9-C10 173°; C7-O9-C10-S11 171°; hydrogen bond O6-H···O8 2.05 Å | 1.86 |
| 5 | C1-S2-C5-O6 -73°; S2-C5-O6-H16 -58°; S2-C5-C7-O8 -101°; C5-C7-O9-C10 -179°; C7-O9-C10-S11 -78° | 2.16 |

## CS(=O)(=O)COC(=O)[C@H](O)Br

| conformer | shape | ΔE (kcal/mol) |
| --- | --- | --- |
| 1 | C1-S2-C5-O6 72°; S2-C5-O6-C7 -97°; C5-O6-C7-O8 6°; O6-C7-C9-O10 -158°; C7-C9-O10-H18 -33° | 0.00 |
| 2 | C1-S2-C5-O6 -65°; S2-C5-O6-C7 -100°; C5-O6-C7-O8 -3°; O6-C7-C9-O10 -161°; C7-C9-O10-H18 -28°; hydrogen bond O10-H···O8 2.18 Å | 0.04 |
| 3 | C1-S2-C5-O6 105°; S2-C5-O6-C7 -78°; C5-O6-C7-O8 0°; O6-C7-C9-O10 -160°; C7-C9-O10-H18 -31° | 0.05 |
| 4 | C1-S2-C5-O6 -60°; S2-C5-O6-C7 -170°; C5-O6-C7-O8 3°; O6-C7-C9-O10 -161°; C7-C9-O10-H18 -29°; hydrogen bond O10-H···O8 2.19 Å | 0.33 |

## CS(=O)(=O)COC(=O)[C@H](O)C(=O)O

| conformer | shape | ΔE (kcal/mol) |
| --- | --- | --- |
| 1 | C1-S2-C5-O6 61°; S2-C5-O6-C7 90°; C5-O6-C7-O8 16°; O6-C7-C9-O10 -172°; C7-C9-O10-H20 -3°; hydrogen bond O10-H···O8 2.02 Å; hydrogen bond O13-H···O10 1.92 Å | 0.00 |
| 2 | C1-S2-C5-O6 62°; S2-C5-O6-C7 92°; C5-O6-C7-O8 19°; O6-C7-C9-O10 -165°; C7-C9-O10-H20 -31° | 1.48 |
| 3 | C1-S2-C5-O6 -67°; S2-C5-O6-C7 -100°; C5-O6-C7-O8 -8°; O6-C7-C9-O10 -179°; C7-C9-O10-H20 5°; hydrogen bond O10-H···O8 2.01 Å; hydrogen bond O13-H···O10 1.91 Å | 2.09 |
| 4 | C1-S2-C5-O6 -57°; S2-C5-O6-C7 -93°; C5-O6-C7-O8 -14°; O6-C7-C9-O10 -59°; C7-C9-O10-H20 -94°; hydrogen bond O10-H···O12 2.16 Å | 3.85 |
| 5 | C1-S2-C5-O6 -99°; S2-C5-O6-C7 81°; C5-O6-C7-O8 0°; O6-C7-C9-O10 -87°; C7-C9-O10-H20 -106°; hydrogen bond O10-H···O12 2.08 Å | 3.96 |

## CS(=O)(=O)COC(=O)[C@H](O)C(N)=O

| conformer | shape | ΔE (kcal/mol) |
| --- | --- | --- |
| 1 | C1-S2-C5-O6 60°; S2-C5-O6-C7 91°; C5-O6-C7-O8 18°; O6-C7-C9-O10 -171°; C7-C9-O10-H20 -4°; hydrogen bond O10-H···O8 2.02 Å | 0.00 |
| 2 | C1-S2-C5-O6 -81°; S2-C5-O6-C7 93°; C5-O6-C7-O8 5°; O6-C7-C9-O10 -152°; C7-C9-O10-H20 -121°; hydrogen bond O10-H···O13 1.93 Å; hydrogen bond N12-H···O4 2.19 Å | 0.09 |
| 3 | C1-S2-C5-O6 -60°; S2-C5-O6-C7 156°; C5-O6-C7-O8 9°; O6-C7-C9-O10 -159°; C7-C9-O10-H20 -17°; hydrogen bond O10-H···O8 2.09 Å | 1.78 |
| 4 | C1-S2-C5-O6 67°; S2-C5-O6-C7 -100°; C5-O6-C7-O8 -4°; O6-C7-C9-O10 44°; C7-C9-O10-H20 -43° | 3.14 |